Distorted molecules, calculated positions (Å) and forces (eV/Å, ±0.009). Atoms in the order of the SMILES, hydrogens last

O=C(CCl)C(=O)CCCO

Energy above the relaxed shape: 8.01 eV

atom x y z Fx Fy Fz
O1 -0.89 -1.38 1.28 -3.45 -1.09 28.04
C2 -0.92 -1.40 0.25 8.29 3.31 -19.14
C3 -1.80 -1.66 -0.73 -6.56 3.39 -0.34
Cl4 -3.46 -2.02 -0.10 0.31 0.19 0.12
C5 0.57 -0.95 -0.18 -2.91 -3.36 -12.30
O6 0.72 -1.36 -1.43 0.54 1.01 3.71
C7 1.60 -0.27 0.44 -11.02 -1.44 12.33
C8 1.04 1.09 1.13 -6.91 -4.15 -6.84
C9 0.68 2.06 -0.02 -2.42 -0.76 1.12
O10 -0.53 1.29 -0.67 2.85 1.17 1.82
H11 -1.93 -0.89 -1.45 0.16 1.10 -0.27
H12 -1.62 -2.42 -1.26 2.04 -6.12 -3.95
H13 2.36 -0.08 0.02 10.41 1.65 -5.89
H14 1.56 -1.09 1.37 1.42 2.06 -1.54
H15 1.74 1.47 1.55 8.31 4.30 5.75
H16 0.16 0.97 1.76 0.26 -0.27 -0.10
H17 1.57 2.26 -0.73 -1.71 -0.35 0.85
H18 0.14 3.01 0.40 1.62 -1.53 -0.94
H19 -0.55 1.90 -1.36 -1.23 0.90 -2.44

CC(=O)Cc1ccc(N)cc1

Energy above the relaxed shape: 8.34 eV

atom x y z Fx Fy Fz
C1 -0.14 0.26 3.18 7.66 2.98 -10.15
C2 -0.49 1.54 2.24 8.63 -7.81 -1.31
O3 -1.40 2.17 2.30 -7.97 5.62 1.02
C4 0.60 1.72 1.04 -19.51 -0.29 -7.02
C5 0.32 0.62 -0.03 1.00 5.72 4.25
C6 1.19 -0.21 -0.53 7.25 0.69 5.83
C7 1.00 -1.13 -1.42 1.14 -4.10 -1.37
C8 -0.25 -1.40 -2.02 3.35 0.91 -1.19
N9 -0.48 -2.33 -3.01 0.25 -2.12 -4.09
C10 -1.06 -0.37 -1.78 -3.32 1.79 1.43
C11 -0.76 0.62 -0.71 -11.66 -0.18 -4.80
H12 -0.82 0.08 3.77 -6.42 -1.95 7.04
H13 0.90 0.54 3.30 0.24 0.23 2.24
H14 0.18 -0.59 2.50 -1.40 0.47 0.32
H15 1.35 1.82 1.41 16.76 1.34 7.18
H16 0.19 2.79 0.75 1.19 -2.16 -0.25
H17 2.16 0.02 0.42 -1.54 -1.79 -3.69
H18 1.85 -1.78 -1.43 0.30 -0.86 -0.94
H19 0.32 -2.86 -3.61 -2.12 2.06 2.64
H20 -1.17 -2.01 -3.77 1.29 -0.54 1.93
H21 -2.09 -0.47 -2.28 1.31 0.93 0.97
H22 -1.86 1.21 -0.53 3.58 -0.93 -0.05

C=C[C@H](C#N)S/C=C\c1ccncc1

Energy above the relaxed shape: 9.24 eV

atom x y z Fx Fy Fz
C1 2.26 1.48 3.12 8.60 -9.04 -5.08
C2 2.72 1.20 1.85 -3.31 1.74 -3.51
C3 2.03 2.18 0.65 -11.68 -5.54 9.87
C4 1.18 3.28 1.23 -3.76 6.79 1.58
N5 0.50 4.32 1.62 5.19 -8.15 -2.81
S6 0.86 1.05 -0.67 2.74 2.19 1.34
C7 -0.44 0.81 0.39 -0.72 -0.54 3.47
C8 -1.30 -0.18 0.27 -3.69 -3.48 -0.18
C9 -1.38 -1.19 -0.97 -1.61 3.60 12.71
C10 -0.92 -0.84 -2.05 4.64 5.06 -13.85
C11 -1.12 -1.69 -3.20 1.00 -3.27 1.27
N12 -1.54 -3.07 -3.00 -2.11 4.49 1.42
C13 -2.28 -3.22 -1.74 3.68 0.06 -2.16
C14 -1.99 -2.31 -0.67 -5.01 -6.80 -0.30
H15 2.76 0.71 3.68 -0.50 0.23 1.64
H16 1.64 2.10 3.40 -5.80 6.30 2.64
H17 3.22 0.30 1.20 -0.81 2.13 2.77
H18 2.70 2.38 0.14 10.79 4.34 -8.86
H19 -0.45 1.16 1.48 0.38 0.51 -1.87
H20 -2.24 -0.48 1.11 3.15 1.30 -2.35
H21 -0.34 0.31 -2.40 -2.16 -3.56 1.51
H22 -0.71 -1.39 -4.21 -0.54 -0.66 1.19
H23 -2.79 -4.22 -1.78 0.41 1.19 0.86
H24 -2.51 -2.61 0.31 1.11 1.11 -1.30

C#C[C@H]1CC[C@@H](c2ccc(N)cc2)C1

Energy above the relaxed shape: 0.57 eV

atom x y z Fx Fy Fz
C1 2.58 2.42 -1.62 1.66 3.16 1.47
C2 2.06 1.47 -2.06 -2.92 -5.08 -2.05
C3 1.37 0.22 -2.59 1.62 0.99 -0.96
C4 2.13 -1.06 -2.13 -1.34 0.16 0.68
C5 1.56 -1.21 -0.68 -0.49 -0.26 -1.24
C6 0.03 -0.91 -0.90 0.16 -2.34 -0.16
C7 -0.63 -0.49 0.36 -1.20 -0.30 0.92
C8 -0.33 0.71 0.96 0.64 2.13 0.57
C9 -0.96 1.17 2.16 2.10 0.09 -2.17
C10 -1.87 0.37 2.77 -2.04 -1.11 1.08
N11 -2.46 0.78 3.97 -1.18 -1.97 0.22
C12 -2.25 -0.86 2.20 1.44 0.00 -1.40
C13 -1.61 -1.28 1.00 -0.58 0.04 0.59
C14 -0.07 0.06 -2.08 0.30 1.03 0.86
H15 3.01 3.28 -1.23 0.36 0.59 0.25
H16 1.39 0.31 -3.70 -0.04 -0.06 0.68
H17 1.79 -1.92 -2.74 0.42 0.57 0.35
H18 3.20 -0.94 -2.13 0.25 -0.08 -0.25
H19 1.72 -2.21 -0.28 -0.02 0.33 0.10
H20 2.00 -0.45 -0.03 0.06 -0.04 0.08
H21 -0.45 -1.90 -1.20 0.65 1.22 0.31
H22 0.42 1.39 0.47 -0.80 -0.73 0.58
H23 -0.65 2.12 2.58 -0.18 -0.15 0.00
H24 -2.47 1.76 4.06 -0.15 1.35 0.27
H25 -3.39 0.36 4.17 1.41 0.68 -0.36
H26 -2.99 -1.51 2.66 -0.03 0.15 0.09
H27 -1.91 -2.23 0.55 0.14 0.31 0.17
H28 -0.69 -0.34 -2.87 -0.28 0.02 -0.16
H29 -0.46 1.04 -1.73 0.06 -0.69 -0.51